# Bond dissociation enthalpy by substituent, computed (isolated molecules, 298.15 K, ±0.02 eV)

substituent: molecule | product | bond dissociation enthalpy (eV)
methylthio: CCC(O)C(=O)OCSC | CC[CH]O + CSCO[C]=O | 3.938
acetoxy: CCC(O)C(=O)OCOC(C)=O | CC[CH]O + CC(=O)OCO[C]=O | 3.952
acetamido: CCC(O)C(=O)OCNC(C)=O | CC[CH]O + CC(=O)NCO[C]=O | 3.968
mercapto: CCC(O)C(=O)OCS | CC[CH]O + O=[C]OCS | 3.989
acetyl: CCC(O)C(=O)OCC(C)=O | CC[CH]O + CC(=O)CO[C]=O | 4.017

H: Nc1ccc(C(N)C(=O)O)cc1 | N[CH]c1ccc(N)cc1 + O=[C]O | 3.191
cyclopropyl: Nc1ccc(C(NC2CC2)C(=O)O)cc1 | Nc1ccc([CH]NC2CC2)cc1 + O=[C]O | 3.212
chloromethyl: Nc1ccc(C(NCCl)C(=O)O)cc1 | Nc1ccc([CH]NCCl)cc1 + O=[C]O | 3.228
trifluoromethoxy: Nc1ccc(C(NOC(F)(F)F)C(=O)O)cc1 | Nc1ccc([CH]NOC(F)(F)F)cc1 + O=[C]O | 3.367
acetamido: CC(=O)NNC(C(=O)O)c1ccc(N)cc1 | CC(=O)NN[CH]c1ccc(N)cc1 + O=[C]O | 3.388

phenyl: NN1CCN(c2ccccc2)CC1 | NN1C[CH]N(c2ccccc2)CC1 + [H] | 3.872
isopropyl: CC(C)N1CCN(N)CC1 | CC(C)N1[CH]CN(N)CC1 + [H] | 3.998
benzyl: NN1CCN(Cc2ccccc2)CC1 | NN1C[CH]N(Cc2ccccc2)CC1 + [H] | 4.052
carbamoyl: NC(=O)N1CCN(N)CC1 | NC(=O)N1[CH]CN(N)CC1 + [H] | 4.105
acetoxy: CC(=O)ON1CCN(N)CC1 | CC(=O)ON1[CH]CN(N)CC1 + [H] | 4.209